Computed bond dissociation enthalpies (gas phase, 298.15 K, from a machine-learned potential, ±2 kJ/mol)

N#CCC(=N)CC(N)=O:

bond: radicals formed; bond dissociation enthalpy (kJ/mol)
- C-C: [C]#N + [CH2]C(=N)CC(N)=O; 459
- C-C: [CH2]C#N + N=[C]CC(N)=O; 336
- C-C: N#CC[C]=N + [CH2]C(N)=O; 371
- C-C: [CH2]C(=N)CC#N + N[C]=O; 331
- C-N: N#CCC(=N)C[C]=O + [NH2]; 424
- C-H: N#C[CH]C(=N)CC(N)=O + [H]; 368
- N-H: [N]=C(CC#N)CC(N)=O + [H]; 389
- C-H: N#CCC(=N)[CH]C(N)=O + [H]; 384
- N-H: N#CCC(=N)CC([NH])=O + [H]; 476

N#CCCC(=N)C1CO1:

- C-C: [C]#N + [CH2]CC(=N)C1CO1; 509
- C-C: [CH2]C#N + [CH2]C(=N)C1CO1; 313
- C-C: [CH2]CC#N + N=[C]C1CO1; 387
- C-C: N#CCC[C]=N + [CH]1CO1; 399
- C-H: N#C[CH]CC(=N)C1CO1 + [H]; 392
- C-H: N#CC[CH]C(=N)C1CO1 + [H]; 381
- N-H: [N]=C(CCC#N)C1CO1 + [H]; 401
- C-H: N#CCCC(=N)[C]1CO1 + [H]; 411
- C-H: N#CCCC(=N)C1[CH]O1 + [H]; 438

N#Cc1ccc(C(=N)CC2CC2)cc1:

- C-C: [C]#N + N=C(CC1CC1)c1cc[c]cc1; 560
- C-C: N#Cc1cc[c]cc1 + N=[C]CC1CC1; 450
- C-C: N#Cc1ccc([C]=N)cc1 + [CH2]C1CC1; 363
- C-C: [CH2]C(=N)c1ccc(C#N)cc1 + [CH]1CC1; 380
- C-H: N#Cc1[c]cc(C(=N)CC2CC2)cc1 + [H]; 479
- C-H: N#Cc1c[c]c(C(=N)CC2CC2)cc1 + [H]; 469
- N-H: [N]=C(CC1CC1)c1ccc(C#N)cc1 + [H]; 387
- C-H: N#Cc1ccc(C(=N)[CH]C2CC2)cc1 + [H]; 369
- C-H: N#Cc1ccc(C(=N)C[C]2CC2)cc1 + [H]; 446
- C-H: N#Cc1ccc(C(=N)CC2[CH]C2)cc1 + [H]; 457

N#Cc1ccc(C(=N)CC2CCC2)cc1:

- C-C: [C]#N + N=C(CC1CCC1)c1cc[c]cc1; 560
- C-C: N#Cc1cc[c]cc1 + N=[C]CC1CCC1; 428
- C-C: N#Cc1ccc([C]=N)cc1 + [CH2]C1CCC1; 368
- C-C: [CH2]C(=N)c1ccc(C#N)cc1 + [CH]1CCC1; 343
- C-H: N#Cc1[c]cc(C(=N)CC2CCC2)cc1 + [H]; 478
- C-H: N#Cc1c[c]c(C(=N)CC2CCC2)cc1 + [H]; 468
- N-H: [N]=C(CC1CCC1)c1ccc(C#N)cc1 + [H]; 383
- C-H: N#Cc1ccc(C(=N)[CH]C2CCC2)cc1 + [H]; 373
- C-H: N#Cc1ccc(C(=N)C[C]2CCC2)cc1 + [H]; 409
- C-H: N#Cc1ccc(C(=N)CC2[CH]CC2)cc1 + [H]; 420
- C-H: N#Cc1ccc(C(=N)CC2C[CH]C2)cc1 + [H]; 419

N#Cc1ccc(C(=N)CCCl)cc1:

- C-C: [C]#N + N=C(CCCl)c1cc[c]cc1; 556
- C-C: N#Cc1cc[c]cc1 + N=[C]CCCl; 429
- C-C: N#Cc1ccc([C]=N)cc1 + [CH2]CCl; 364
- C-C: [CH2]C(=N)c1ccc(C#N)cc1 + [CH2]Cl; 329
- C-Cl: [CH2]CC(=N)c1ccc(C#N)cc1 + [Cl]; 352
- C-H: N#Cc1[c]cc(C(=N)CCCl)cc1 + [H]; 480
- C-H: N#Cc1c[c]c(C(=N)CCCl)cc1 + [H]; 468
- N-H: [N]=C(CCCl)c1ccc(C#N)cc1 + [H]; 384
- C-H: N#Cc1ccc(C(=N)[CH]CCl)cc1 + [H]; 376
- C-H: N#Cc1ccc(C(=N)C[CH]Cl)cc1 + [H]; 407

N#Cc1ccc(CC=N)cc1:

- C-C: [C]#N + N=CCc1cc[c]cc1; 561
- C-C: N#Cc1cc[c]cc1 + [CH2]C=N; 389
- C-C: [CH2]c1ccc(C#N)cc1 + [CH]=N; 318
- C-H: N#Cc1[c]cc(CC=N)cc1 + [H]; 479
- C-H: N#Cc1c[c]c(CC=N)cc1 + [H]; 474
- C-H: N#Cc1ccc([CH]C=N)cc1 + [H]; 342
- C-H: N#Cc1ccc(C[C]=N)cc1 + [H]; 403
- N-H: [N]=CCc1ccc(C#N)cc1 + [H]; 379

N=C(Br)CC(N)=O:

- C-Br: N=[C]CC(N)=O + [Br]; 290
- C-C: N=[C]Br + [CH2]C(N)=O; 363
- C-C: [CH2]C(=N)Br + N[C]=O; 328
- C-N: N=C(Br)C[C]=O + [NH2]; 419
- N-H: [N]=C(Br)CC(N)=O + [H]; 394
- C-H: N=C(Br)[CH]C(N)=O + [H]; 385
- N-H: [NH]C(=O)CC(=N)Br + [H]; 476

N=C(Br)Cc1ccccc1:

- C-Br: N=[C]Cc1ccccc1 + [Br]; 304
- C-C: N=[C]Br + [CH2]c1ccccc1; 331
- C-C: [CH2]C(=N)Br + [c]1ccccc1; 398
- N-H: [N]=C(Br)Cc1ccccc1 + [H]; 392
- C-H: N=C(Br)[CH]c1ccccc1 + [H]; 350
- C-H: N=C(Br)Cc1[c]cccc1 + [H]; 473
- C-H: N=C(Br)Cc1c[c]ccc1 + [H]; 472
- C-H: N=C(Br)Cc1cc[c]cc1 + [H]; 473